**Calculated geometry (isolated molecules, Å, at the energy minimum)**

22
C7H10N2O3
O -2.626 -1.944 -1.153
O 0.436 -0.166 2.211
H -3.118 1.105 -0.272
N 1.559 0.009 0.263
C -2.483 0.289 -0.572
C 0.853 1.730 -1.400
C 1.225 -0.643 1.420
C -1.162 0.308 -0.720
H 1.032 0.985 -2.162
H 1.078 2.746 -1.684
H 2.315 -0.343 -0.296
C 1.073 1.324 0.015
H 1.099 -2.726 1.781
H 2.479 -1.940 2.535
C 1.879 -1.984 1.629
H 2.508 -2.289 0.795
H -0.674 -0.610 -1.020
C -0.342 1.496 -0.496
H 1.396 2.079 0.719
O -4.439 -0.863 -0.645
N -3.227 -0.935 -0.810
H -0.859 2.373 -0.136

Structure: CC(=O)N[C@H]1C[C@H]1/C=C/[N+](=O)[O-]

29
C12H14N2O
C 0.172 0.440 -1.803
C -0.580 0.776 2.767
O -1.478 -1.585 1.627
H 0.835 -2.465 0.363
H 1.696 -2.361 1.908
N 0.228 -0.351 2.448
C 0.047 1.107 -0.503
H -0.232 2.946 3.091
C 1.107 0.877 -2.742
H 1.748 1.721 -2.526
H 0.934 2.149 1.943
N 0.451 -0.820 -4.313
H 1.220 -0.293 2.585
H -1.029 -2.103 -3.689
H 0.916 1.661 -0.166
H 0.335 -3.488 1.707
C 0.721 -2.507 1.446
C -1.189 1.577 1.626
C -0.037 2.128 2.417
C -0.434 -1.245 -3.404
C -0.606 -0.666 -2.155
C -1.056 1.062 0.252
H -2.162 1.982 1.867
H -1.317 -1.089 -1.458
H -1.931 0.545 -0.122
C 1.202 0.227 -3.965
C -0.288 -1.462 1.850
H -1.190 0.676 3.653
H 1.919 0.562 -4.704

Structure: CC(=O)N[C@H]1C[C@H]1/C=C/c1ccncc1

29
C12H14N2O
C 2.337 1.742 -0.425
C -1.561 -0.594 -1.190
C 0.588 -1.660 -0.444
C 1.368 -0.615 -0.134
H 1.834 1.906 2.283
N -2.916 -1.594 -2.915
C -0.107 1.258 2.339
H 0.387 2.701 0.009
H 0.871 -2.636 -0.070
C 1.057 1.913 0.324
H 3.189 1.375 0.130
O -1.137 1.073 1.715
H -0.661 1.826 4.307
C -0.026 1.080 3.833
C -0.617 -1.618 -1.285
H -0.190 -3.472 -2.302
C 1.212 0.759 -0.644
C -0.875 -2.641 -2.199
H 0.643 0.861 -1.557
H 2.216 -0.796 0.517
C -2.676 -0.632 -2.019
H -3.422 0.150 -1.954
H -2.225 -3.361 -3.705
H 0.987 1.174 4.219
H -0.419 0.099 4.085
H 2.566 2.453 -1.203
N 1.046 1.639 1.722
H -1.453 0.189 -0.451
C -2.017 -2.580 -2.985

Structure: CC(=O)N[C@H]1C[C@H]1/C=C\c1ccncc1

24
C7H12BNO3
B -1.159 -0.219 -1.514
C 1.195 1.101 -1.111
H 1.065 0.231 -3.130
N 0.365 -0.204 1.360
H -0.800 1.997 -1.422
H 2.753 -0.475 -0.982
C 0.867 1.128 -2.561
O -2.511 -0.042 -1.453
H 1.970 -1.485 1.095
H -2.003 0.150 2.357
C 1.864 -0.081 -0.507
H 1.497 2.055 -0.693
O -0.685 -1.497 -1.565
C -0.272 1.061 -1.551
C 1.468 -0.643 0.644
H -1.808 -0.975 3.723
H -0.159 0.573 0.996
C -1.314 -0.229 3.110
H -1.011 0.601 3.748
H 0.266 -1.544 -1.428
C -0.090 -0.849 2.490
O 0.475 -1.818 2.950
H 0.999 2.051 -3.103
H -2.971 -0.885 -1.453

Structure: CC(=O)N/C=C\[C@H]1C[C@H]1B(O)O